Electron affinities of radicals (computed, gas phase, 298.15 K, ±0.02 eV):

radical       anion          electron affinity (eV)
CC1CCCC1C[O]  CC1CCCC1C[O-]  1.950